Conformers of O=C1N[C@@H](CCO)[C@H]1c1ccncc1 (computed, isolated molecules, atoms numbered as in the SMILES, hydrogens last, from a machine-learned potential, ±0.1 kcal/mol)

| conformer | shape | energy above the lowest (kcal/mol) |
| --- | --- | --- |
| 1 | N3-C4-C5-C6 -76°; C4-C5-C6-O7 59°; C5-C6-O7-H21 177°; C4-C8-C9-C10 96° | 0.00 |
| 2 | N3-C4-C5-C6 -74°; C4-C5-C6-O7 59°; C5-C6-O7-H21 175°; C4-C8-C9-C10 101° | 0.02 |
| 3 | N3-C4-C5-C6 -71°; C4-C5-C6-O7 62°; C5-C6-O7-H21 72°; C4-C8-C9-C10 97° | 0.52 |
| 4 | N3-C4-C5-C6 -180°; C4-C5-C6-O7 60°; C5-C6-O7-H21 180°; C4-C8-C9-C10 77° | 1.45 |